Geometry (computed, gas phase, Å, at the energy minimum):

C[S@](=O)CC(=O)OC(=O)CO, C5H8O5S:

19
C[S@](=O)CC(=O)OC(=O)CO C5H8O5S
C 1.3141 -0.3453 2.0039
O -1.9905 -0.2929 -2.8753
H 0.4405 -0.8685 1.6224
O -0.2380 0.3964 -1.6435
C 0.6503 -0.4126 -1.0204
C -1.5439 -0.1081 -1.7927
H -2.7841 -1.1971 -0.4835
H 1.1481 -0.0160 3.0266
C -2.3267 -0.2103 -0.4956
S 1.5963 1.1501 1.0569
H 2.7153 -0.2814 -0.4840
H 2.0532 1.1959 -1.2531
O -1.5872 -0.0598 0.6755
C 1.8496 0.3704 -0.5758
H -3.1315 0.5259 -0.5869
H -1.1640 0.8156 0.7181
O 0.3067 1.8914 1.0100
O 0.4847 -1.5881 -0.8530
H 2.2069 -0.9657 1.9503

Rotational constants (GHz): 1.716, 0.705, 0.643

CS[C@H](CC(C)C)[C@]12OCC[C@H]1O[C@@H](O)[C@H]2NN/C=N/O, C13H25N3O4S:

46
CS[C@H](CC(C)C)[C@]12OCC[C@H]1O[C@@H](O)[C@H]2NN/C=N/O C13H25N3O4S
H -2.2092 1.0699 -2.0941
N 0.6389 2.3105 1.2745
O 1.5009 -0.2023 1.0184
S -2.3489 -0.3897 -0.1753
H -1.3124 1.5259 1.3269
C -0.3134 1.2743 1.6745
C -0.0764 -1.8186 -0.7387
H 0.9967 -1.9187 -0.5576
H 1.0289 -2.1763 3.5995
H 0.9290 -2.7813 1.9330
C 0.4590 -1.0755 -3.0935
H -0.1990 0.3310 -0.8941
H 0.8489 2.2442 -3.2333
C 0.1290 3.5664 -0.6902
H -2.3165 2.0028 -0.5855
H 0.1830 -0.0374 -2.9064
H 2.3584 -0.2798 2.9070
H 0.2390 4.2818 1.1764
O 0.8831 1.4212 3.7776
H -0.1752 4.5248 -1.0982
C -0.3056 -1.0658 2.3039
O 0.4338 2.9847 -2.7855
C 2.0644 -0.9544 2.1042
H -0.6011 -4.1849 -2.0111
H 1.5275 -1.1803 -2.8928
C 0.9524 -1.8859 2.5546
C 0.0786 -0.1220 1.1564
H -1.4076 -1.8727 -2.4093
H -1.1700 -1.6859 2.0709
H 1.2999 2.0240 3.1432
H -0.5778 -2.6061 -0.1663
H -1.1425 1.6732 3.6857
C -0.3430 -2.0411 -2.2264
H 1.3249 1.9139 0.6383
C -2.6716 1.1186 -1.1107
H -3.7514 1.1826 -1.2264
C -0.3534 1.0949 3.2028
H 0.2924 -1.2788 -4.1515
C -0.0121 -3.4810 -2.5991
H -0.2126 -3.6703 -3.6537
C -0.5282 -0.4559 -0.2150
N 0.5205 2.6006 -1.4268
N 0.0262 3.4324 0.6776
O -0.6701 -0.2503 3.4180
H 2.9389 -1.4713 1.7150
H 1.0440 -3.6914 -2.4169

Rotational constants (GHz): 0.325, 0.272, 0.198

CS[C@H](CC(C)C)[C@]12OCC[C@@H]1O[C@@H](O)[C@H]2NN/C=N\O, C13H25N3O4S:

46
CS[C@H](CC(C)C)[C@]12OCC[C@@H]1O[C@@H](O)[C@H]2NN/C=N\O C13H25N3O4S
H -2.2593 2.8484 1.7174
H 0.2030 -1.8498 -4.3406
C 1.1926 -2.1530 -4.0344
O 1.3308 -1.0582 1.4959
C -0.5053 -0.6382 0.1216
H -1.7474 0.8573 1.0019
C 1.0485 3.6977 2.2859
H -2.6662 1.3719 -2.8586
N 1.9673 -2.6323 -4.9348
H 3.0949 -2.5171 0.5014
H -2.6220 -2.6564 1.1481
C -2.2725 -1.6271 1.1864
H 2.6412 -0.3118 0.1432
O -1.7297 -1.3208 -0.1311
C -1.1429 -1.4432 2.2466
S -1.1723 1.7848 -1.1145
O 2.3935 -2.3395 -0.1301
H -1.3419 2.5599 3.2053
H 0.0403 -2.5056 0.8865
C -0.1047 3.0776 1.5060
H 1.1961 3.1733 3.2324
H 2.3254 -2.4301 -2.3690
H 0.4744 1.1027 2.0936
H 0.2175 -2.6946 -1.4102
C -0.8304 0.8465 0.4108
O 3.2123 -2.9700 -4.3310
H 0.8800 0.1360 -1.3760
C 0.0042 -1.4794 1.2757
C 0.2502 1.6281 1.1636
N 0.4294 -1.8033 -1.8432
H -1.5830 4.2022 2.6123
H -1.2241 -0.4896 2.7645
H 1.9812 3.6428 1.7238
H 0.8500 4.7453 2.5108
H -1.9416 -0.1659 -2.3307
H 3.6925 -3.3450 -5.0703
H -1.1422 -2.2494 2.9750
N 1.5174 -1.9401 -2.7240
H 1.1751 1.6239 0.5787
C 1.8645 -1.0748 0.1699
H -0.2327 3.6396 0.5783
C 0.6809 -0.7913 -0.8438
C -1.3998 3.1735 2.3025
C -2.3747 0.7726 -1.9982
H -3.2483 0.5766 -1.3826
H -3.1222 -0.9746 1.3848

Rotational constants (GHz): 0.419, 0.173, 0.166

CS[C@H](CC(C)C)[C@]12OCC[C@@H]1O[C@@H](O)[C@@H]2NN/C=N/O, C13H25N3O4S:

46
CS[C@H](CC(C)C)[C@]12OCC[C@@H]1O[C@@H](O)[C@@H]2NN/C=N/O C13H25N3O4S
H -0.3851 1.1086 -4.7150
C -2.1957 -1.7794 -0.2758
H -1.6530 -0.0343 5.2983
H 1.0315 1.3287 2.3220
H 2.7105 0.0190 -1.7673
H -1.4057 -1.0873 -2.8689
H 0.1297 -0.5797 -4.7481
H 0.8687 -1.6590 2.2700
H -2.4740 -2.7372 0.1592
H 0.4285 1.2618 -2.3413
H 0.9304 -0.4254 -2.4955
C 3.0171 0.6350 -0.9288
H 2.7221 -1.2592 3.4790
H -1.5341 -0.1537 -5.1567
C 0.6166 0.4946 1.7600
C -1.0954 -0.0525 -3.0334
H -1.2085 -3.2382 4.7225
H -2.6166 -0.9817 0.3349
H -2.5992 -1.7159 -1.2826
O -1.3800 -2.3664 5.0821
C 0.9611 0.7157 0.2765
H -1.1339 -0.5236 1.9235
S -0.3891 -1.7219 -0.2471
C -1.2930 -0.3118 4.3129
C -0.0856 0.0382 -0.6538
O 1.1598 2.0463 -0.1867
N -1.0939 -1.5275 3.9764
C 1.4751 -0.7757 2.0954
O 2.2605 -0.4609 3.2112
N -1.0347 0.7284 3.4512
O 2.3030 -1.0524 0.9482
H -1.0040 0.5532 -0.3637
C -2.2614 0.8792 -2.7238
C -0.6980 0.0849 -4.4991
H -3.0968 0.6854 -3.3974
H 2.8572 0.8901 1.1228
H 3.0591 2.7798 -0.5067
H -2.6282 0.7696 -1.7043
C 2.3901 2.0547 -0.9688
H -1.9576 1.9196 -2.8574
C 0.1262 0.2285 -2.1571
C 2.3928 0.2307 0.3754
H -1.6798 1.4962 3.5478
H 4.1025 0.6897 -0.8981
N -0.8007 0.4224 2.0891
H 2.1617 2.3835 -1.9812

Rotational constants (GHz): 0.415, 0.211, 0.170

CC(C)c1nnno1, C4H7N3O:

15
CC(C)c1nnno1 C4H7N3O
H -0.6487 0.4335 -1.4469
H 1.7824 0.8729 -1.0990
N -1.0456 1.9172 0.6119
C 1.3677 -0.1196 -0.9323
O 0.1356 0.4641 1.7398
C -0.3705 0.8098 0.5636
H -0.2219 -1.9340 0.4440
N -0.2934 1.5058 2.6180
H -0.5609 -2.0565 -1.2839
C -0.1273 -0.0536 -0.6238
H 1.5300 -0.7153 -1.8285
N -0.9590 2.3053 1.9331
C -0.7138 -1.4458 -0.3963
H 1.9072 -0.5858 -0.1088
H -1.7817 -1.3981 -0.1911

Rotational constants (GHz): 4.624, 1.447, 1.442